One bond to hydrogen stretched or pressed: calculated positions (Å) and forces (eV/Å, ±0.009); atoms in the order of the SMILES, hydrogens last

molecule           bond    relaxed length (Å)  length (Å)  force on H, away from its neighbour (eV/Å)  energy above the relaxed shape (eV)
O=C(O)CCSCc1cccs1  C9–H20  1.080               0.994       3.923                                       0.155

O=C(O)CCSCc1cccs1

atom x y z Fx Fy Fz
O1 -0.238 0.315 2.173 -0.020 -0.035 0.009
C2 -0.758 -0.742 2.432 0.013 0.036 -0.010
O3 -0.864 -1.205 3.691 -0.011 -0.012 -0.031
C4 -1.398 -1.671 1.441 0.007 -0.015 -0.010
C5 -0.910 -1.457 0.018 -0.029 -0.027 0.001
S6 0.802 -1.980 -0.252 -0.008 -0.009 -0.006
C7 1.700 -0.394 -0.216 0.017 0.029 0.010
C8 1.185 0.618 -1.178 -0.001 -0.006 -0.091
C9 0.500 1.765 -0.877 0.802 -1.003 -3.554
C10 0.129 2.508 -2.032 0.038 -0.060 -0.025
C11 0.535 1.906 -3.187 -0.020 0.030 -0.018
S12 1.360 0.437 -2.881 0.014 -0.023 0.003
H13 -0.468 -0.535 4.263 0.013 0.022 0.022
H14 -1.233 -2.697 1.767 -0.004 0.008 -0.002
H15 -2.476 -1.490 1.500 0.008 -0.002 0.004
H16 -1.521 -2.044 -0.665 0.018 0.013 0.020
H17 -0.995 -0.411 -0.276 -0.002 0.011 -0.007
H18 1.668 0.023 0.787 0.003 -0.015 -0.012
H19 2.726 -0.679 -0.445 -0.009 0.005 0.009
H20 0.292 2.025 0.060 -0.827 1.048 3.689
H21 -0.411 3.442 -2.006 -0.007 0.011 0.001
H22 0.391 2.245 -4.199 0.005 -0.006 0.001